Proton affinities (calculated, isolated molecules, 298.15 K, machine-learned potential, ±0.5 kcal/mol):

CN(C)c1cccc(C(=O)C[N+](=O)[O-])c1

ion formed	atom	proton affinity (kcal/mol)
C[NH+](C)c1cccc(C(=O)C[N+](=O)[O-])c1	N	218.8
CN(C)c1cccc(C(=[OH+])C[N+](=O)[O-])c1	O	206.8

FC(F)(F)c1c(S)cccc1-c1ccccc1

ion formed	atom	proton affinity (kcal/mol)
FC(F)(F)c1c([SH2+])cccc1-c1ccccc1	S	189.4

CN(C)CNC(=O)C(N)N

ion formed	atom	proton affinity (kcal/mol)
C[NH+](C)CNC(=O)C(N)N	N	234.8
CN(C)CNC(=O)C(N)[NH3+]	N	227.7

CN(C)c1c(S)cccc1[N+](=O)[O-]

ion formed	atom	proton affinity (kcal/mol)
C[NH+](C)c1c(S)cccc1[N+](=O)[O-]	N	221.5

CC(C)c1cc(C=O)on1

ion formed	atom	proton affinity (kcal/mol)
CC(C)c1cc(C=O)o[nH+]1	N	204.1
CC(C)c1cc(C=[OH+])on1	O	190.9

CC(=O)Oc1cc(CO)cc([N+](=O)[O-])c1

ion formed	atom	proton affinity (kcal/mol)
CC(=[OH+])Oc1cc(CO)cc([N+](=O)[O-])c1	O	194.5
CC(=O)Oc1cc(C[OH2+])cc([N+](=O)[O-])c1	O	184.4

CC(CCC(N)=O)C1CC1

ion formed	atom	proton affinity (kcal/mol)
CC(CCC(N)=[OH+])C1CC1	O	216.6

COC(=O)c1cccc(OCC(N)=O)c1

ion formed	atom	proton affinity (kcal/mol)
COC(=O)c1cccc(OCC(N)=[OH+])c1	O	209.2
COC(=[OH+])c1cccc(OCC(N)=O)c1	O	208.7
C[OH+]C(=O)c1cccc(OCC(N)=O)c1	O	194.7

SC1CCCC1c1ccccc1

ion formed	atom	proton affinity (kcal/mol)
[SH2+]C1CCCC1c1ccccc1	S	199.1

CC(=O)C(NN)C(=O)O

ion formed	atom	proton affinity (kcal/mol)
CC(=O)C(N[NH3+])C(=O)O	N	220.0
CC(=O)C([NH2+]N)C(=O)O	N	216.7

CC(=O)CCCl

ion formed	atom	proton affinity (kcal/mol)
CC(=[OH+])CCCl	O	197.2